Enthalpies of homolysis of COCCC(=S)CF (calculated, gas phase, 298.15 K, ±0.5 kcal/mol)

bond  radicals formed                        enthalpy of homolysis (kcal/mol)
C-O   methyl radical, [CH3] + [O]CCC(=S)CF   84.6
C-O   methoxy radical, C[O] + [CH2]CC(=S)CF  85.7
C-C   [CH2]OC + [CH2]C(=S)CF                 67.1
C-C   [CH2]COC + FC[C]=S                     84.5
C-C   COCC[C]=S + [CH2]F                     84.6
C-F   [CH2]C(=S)CCOC + fluorine atom, [F]    92.0
C-H   [CH2]OCCC(=S)CF + hydrogen atom, [H]   96.5
C-H   CO[CH]CC(=S)CF + hydrogen atom, [H]    94.3
C-H   COC[CH]C(=S)CF + hydrogen atom, [H]    82.0
C-H   COCCC(=S)[CH]F + hydrogen atom, [H]    77.5